Computed enthalpies of isomers of C11H11ClO2 (gas phase, 298.15 K, machine-learned potential, ±1 kJ/mol)

isomer: enthalpy above the lowest of these (kJ/mol)
O=C(O)Cc1cccc(/C=C/CCl)c1: 0
O=C(O)Cc1cccc(/C=C\CCl)c1: 1